Bond lengths and angles (computed, isolated molecules, atoms numbered as in the SMILES, hydrogens last)

**CC(C)(C)[C@H]1CC[C@H](S(N)(=O)=O)[C@](F)(/C=N/c2ccccc2)C1**

bond: length (Å)
C1-C2: 1.530
C2-C3: 1.529
C2-C4: 1.531
C2-C5: 1.550
C5-C6: 1.529
C6-C7: 1.524
C7-C8: 1.529
C8-S9: 1.804
S9-N10: 1.623
S9=O11: 1.426
S9=O12: 1.430
C8-C13: 1.533
C13-F14: 1.392
C13-C15: 1.508
C15=N16: 1.268
N16-C17: 1.417
C17:C18: 1.394
C18:C19: 1.388
C19:C20: 1.393
C20:C21: 1.390
C21:C22: 1.391
C13-C23: 1.528
C23-C5: 1.530
C22:C17: 1.394

angle: value (degrees)
C1-C2-C3: 108.8
C1-C2-C4: 107.7
C1-C2-C5: 109.3
C3-C2-C4: 108.9
C3-C2-C5: 112.3
C4-C2-C5: 109.7
C2-C5-C6: 114.4
C2-C5-C23: 112.9
C6-C5-C23: 108.2
C5-C6-C7: 111.1
C6-C7-C8: 111.5
C7-C8-S9: 107.9
C7-C8-C13: 112.4
S9-C8-C13: 114.0

**CC(C)(C)[C@H]1CC[C@H](S(N)(=O)=O)[C@@](F)(/C=N/c2ccccc2)C1**

bond: length (Å)
C1-C2: 1.530
C2-C3: 1.529
C2-C4: 1.531
C2-C5: 1.550
C5-C6: 1.530
C6-C7: 1.528
C7-C8: 1.521
C8-S9: 1.804
S9-N10: 1.624
S9=O11: 1.426
S9=O12: 1.430
C8-C13: 1.535
C13-F14: 1.391
C13-C15: 1.506
C15=N16: 1.268
N16-C17: 1.417
C17:C18: 1.394
C18:C19: 1.388
C19:C20: 1.393
C20:C21: 1.390
C21:C22: 1.391
C13-C23: 1.526
C23-C5: 1.532
C22:C17: 1.395

angle: value (degrees)
C1-C2-C3: 108.8
C1-C2-C4: 107.6
C1-C2-C5: 109.4
C3-C2-C4: 108.8
C3-C2-C5: 112.5
C4-C2-C5: 109.6
C2-C5-C6: 114.0
C2-C5-C23: 112.8
C6-C5-C23: 109.5
C5-C6-C7: 112.2
C6-C7-C8: 109.7
C7-C8-S9: 113.8
C7-C8-C13: 110.2
S9-C8-C13: 113.4

**CC(C)(C)[C@H]1CC[C@H](S(N)(=O)=O)[C@@](F)(/C=N\c2ccccc2)C1**

bond: length (Å)
C1-C2: 1.529
C2-C3: 1.531
C2-C4: 1.530
C2-C5: 1.550
C5-C6: 1.528
C6-C7: 1.524
C7-C8: 1.526
C8-S9: 1.790
S9-N10: 1.639
S9=O11: 1.429
S9=O12: 1.431
C8-C13: 1.527
C13-F14: 1.408
C13-C15: 1.525
C15=N16: 1.266
N16-C17: 1.410
C17:C18: 1.397
C18:C19: 1.390
C19:C20: 1.391
C20:C21: 1.391
C21:C22: 1.390
C13-C23: 1.526
C23-C5: 1.528
C22:C17: 1.395

angle: value (degrees)
C1-C2-C3: 108.9
C1-C2-C4: 108.8
C1-C2-C5: 112.3
C3-C2-C4: 107.6
C3-C2-C5: 109.8
C4-C2-C5: 109.3
C2-C5-C6: 114.2
C2-C5-C23: 112.6
C6-C5-C23: 108.2
C5-C6-C7: 110.7
C6-C7-C8: 110.8
C7-C8-S9: 111.0
C7-C8-C13: 112.4
S9-C8-C13: 113.1